**Tautomeric equilibria, computed (gas phase, 298.15 K, machine-learned potential, ±0.5 kcal/mol)**

tautomer A: tautomer B | ΔH (A to B) (kcal/mol) | ΔG (A to B) (kcal/mol) | B at equilibrium (%)
CC(=O)c1ccc(S(C)(=O)=O)c([N+](=O)[O-])c1: C=C(O)c1ccc(S(C)(=O)=O)c([N+](=O)[O-])c1 | 10.6 | 11.0 | <1
CC(=O)OCCCCC=O: C=C(O)OCCCCC=O | 25.7 | 26.4 | <1
CC(=O)OCCCCC=O: CC(=O)OCCCC=CO | 7.6 | 8.7 | <1
CC(=O)OCCCCC=O: C=C(O)OCCCC=CO | 34.3 | 35.2 | <1
N#Cc1ccc(NC(=O)NC2CC2)cc1: N#Cc1ccc(NC(O)=NC2CC2)cc1 | 16.1 | 16.1 | <1
N#Cc1ccc(NC(=O)NC2CC2)cc1: N#Cc1ccc(N=C(O)NC2CC2)cc1 | 14.1 | 13.8 | <1
COC(=O)C1CC(C(C)C)CO1: COC(O)=C1CC(C(C)C)CO1 | 24.7 | 24.2 | <1
C=C(C)C1CC(=O)OC1=O: C=C(C)c1cc(O)oc1O | 32.4 | 31.5 | <1
C=C(C)C1CC(=O)OC1=O: C=C(C)C1C=C(O)OC1=O | 20.4 | 20.0 | <1
C=C(C)C1CC(=O)OC1=O: C=C(C)C1=C(O)OC(=O)C1 | 15.0 | 14.7 | <1
COC(=O)N1CC(SC)CC1=O: COC(=O)N1CC(SC)C=C1O | 13.2 | 13.9 | <1
CC(=O)C1COC1=O: C=C(O)C1=C(O)OC1 | 37.8 | 38.0 | <1
CC(=O)C1COC1=O: CC(O)=C1COC1=O | 6.7 | 7.1 | <1
CC(=O)C1COC1=O: CC(=O)C1=C(O)OC1 | 22.0 | 21.7 | <1
CC(=O)C1COC1=O: C=C(O)C1COC1=O | 12.5 | 13.3 | <1
c1cnc2c(n1)CCN2: C1=CNC2=NCCC2=N1 | 11.2 | 10.5 | <1